Computed enthalpies of isomers of C5H6ClN (gas phase, 298.15 K, machine-learned potential, ±0.7 kJ/mol)

isomer: ΔH relative to the lowest isomer listed (kJ/mol)
C#CC/N=C/CCl: 0.0
C#CC/N=C\CCl: 12.6